**Electron affinities of radicals, calculated (isolated molecules, 298.15 K, ±0.5 kcal/mol)**

radical: anion | electron affinity (kcal/mol)
COc1nsnc1[N]N: COc1nsnc1[N-]N | 35.7
COc1nsnc1N[NH]: COc1nsnc1N[NH-] | 21.5
COc1oc([O])nc1N: COc1oc([O-])nc1N | 41.5
COc1oc(O)nc1[NH]: COc1oc(O)nc1[NH-] | 28.3